# Bond lengths and angles of C=C(n1cnnn1)[P@@](C)[C@@](N)(/C=N/O)C(C)(C)C, computed (gas phase, atoms numbered as in the SMILES, hydrogens last)

bond: length (Å)
- C1=C2: 1.338
- C2-N3: 1.420
- N3:C4: 1.347
- C4:N5: 1.312
- N5:N6: 1.363
- N6:N7: 1.284
- C2-P8: 1.832
- P8-C9: 1.832
- P8-C10: 1.920
- C10-N11: 1.458
- C10-C12: 1.499
- C12=N13: 1.273
- N13-O14: 1.399
- C10-C15: 1.579
- C15-C16: 1.532
- C15-C17: 1.530
- C15-C18: 1.530
- N7:N3: 1.358

angle: value (degrees)
- C1-C2-N3: 118.5
- C1-C2-P8: 117.6
- N3-C2-P8: 123.7
- C2-N3-C4: 131.1
- C2-N3-N7: 121.3
- C4-N3-N7: 107.5
- N3-C4-N5: 109.1
- C4-N5-N6: 105.5
- N5-N6-N7: 111.3
- N6-N7-N3: 106.5
- C2-P8-C9: 101.7
- C2-P8-C10: 104.1
- C9-P8-C10: 102.4
- P8-C10-N11: 111.3